## Conformers of OC[C@@H](CF)[C@H]1CO1 (calculated, isolated molecules, atoms numbered as in the SMILES, hydrogens last, machine-learned potential, ±0.4 kJ/mol)

conformer: shape | ΔE (kJ/mol)
- 1: H9-O1-C2-C3 -49°; O1-C2-C3-C4 -53°; C2-C3-C4-F5 -166°; C2-C3-C6-C7 -132°; hydrogen bond O1-H···O8 2.08 Å | 0.0
- 2: H9-O1-C2-C3 62°; O1-C2-C3-C4 165°; C2-C3-C4-F5 61°; C2-C3-C6-C7 -45°; hydrogen bond O1-H···O8 2.05 Å | 0.9
- 3: H9-O1-C2-C3 61°; O1-C2-C3-C4 169°; C2-C3-C4-F5 -67°; C2-C3-C6-C7 -46°; hydrogen bond O1-H···O8 2.06 Å | 3.7
- 4: H9-O1-C2-C3 172°; O1-C2-C3-C4 -65°; C2-C3-C4-F5 -61°; C2-C3-C6-C7 93° | 4.1
- 5: H9-O1-C2-C3 -171°; O1-C2-C3-C4 61°; C2-C3-C4-F5 61°; C2-C3-C6-C7 92° | 4.4